Calculated reaction energies (isolated molecules, 298.15 K, from a machine-learned potential, ±0.7 kcal/mol)

{"reaction": "C=CC(N)C(=O)NCCO + methane (C) ⇌ C=CC(C)N + O=CNCCO", "reaction_enthalpy_kcal_per_mol": 9.8}
{"reaction": "N#CC1CC(C(N)=O)CCC1=O + water (O) ⇌ NC(=O)C1CCC(=O)C(C(N)=O)C1", "reaction_enthalpy_kcal_per_mol": -21.4}
{"reaction": "Clc1nc(-c2ccccc2)c[nH]1 + nitric acid (O[N+](=O)[O-]) ⇌ O=[N+]([O-])c1ccccc1-c1c[nH]c(Cl)n1 + water (O)", "reaction_enthalpy_kcal_per_mol": -24.9}
{"reaction": "CCC1CCCCC1C(C)=O + hydrogen cyanide (C#N) ⇌ CCC1CCCCC1C(C)(O)C#N", "reaction_enthalpy_kcal_per_mol": -7.2}